**Calculated heats of reaction (isolated molecules, 298.15 K, from a machine-learned potential, ±0.7 kcal/mol)**

{"reaction": "CS(=O)(=O)C1CC(=O)OC1=O + hydrogen ([H][H]) -> CS(=O)(=O)C1CC(O)OC1=O", "delta_h_kcal_per_mol": -13.6}
{"reaction": "CS(=O)(=O)C1C=COC1=O + water (O) -> CS(=O)(=O)C1CC(O)OC1=O", "delta_h_kcal_per_mol": -20.9}
{"reaction": "O=C1OC(O)CC1S(=O)(=O)CCl + hydrogen chloride (Cl) -> CS(=O)(=O)C1CC(O)OC1=O + chlorine (ClCl)", "delta_h_kcal_per_mol": 20.4}
{"reaction": "CS(=O)(=O)C1(Cl)CC(O)OC1=O + hydrogen chloride (Cl) -> CS(=O)(=O)C1CC(O)OC1=O + chlorine (ClCl)", "delta_h_kcal_per_mol": 21.5}
{"reaction": "CS(=O)(=O)C1CC(S(=O)(=O)CCl)OC1=O + hydrogen chloride (Cl) -> CS(=O)(=O)C1CC(S(C)(=O)=O)C(=O)O1 + chlorine (ClCl)", "delta_h_kcal_per_mol": 22.0}
{"reaction": "CS(=O)(=O)C1CC(S(=O)(=O)CCl)C(=O)O1 + hydrogen chloride (Cl) -> CS(=O)(=O)C1CC(S(C)(=O)=O)C(=O)O1 + chlorine (ClCl)", "delta_h_kcal_per_mol": 22.4}
{"reaction": "CS(=O)(=O)C1(Cl)CC(S)OC1=O + hydrogen chloride (Cl) -> CS(=O)(=O)C1CC(S)OC1=O + chlorine (ClCl)", "delta_h_kcal_per_mol": 24.1}
{"reaction": "CS(=O)(=O)C1C(=O)OC(S)C1Cl + hydrogen chloride (Cl) -> CS(=O)(=O)C1CC(S)OC1=O + chlorine (ClCl)", "delta_h_kcal_per_mol": 26.0}
{"reaction": "CS(=O)(=O)C1CC(Cl)(c2ccccc2)OC1=O + hydrogen chloride (Cl) -> CS(=O)(=O)C1CC(c2ccccc2)OC1=O + chlorine (ClCl)", "delta_h_kcal_per_mol": 29.4}
{"reaction": "CS(=O)(=O)C1CC(c2cccc(Cl)c2)OC1=O + hydrogen chloride (Cl) -> CS(=O)(=O)C1CC(c2ccccc2)OC1=O + chlorine (ClCl)", "delta_h_kcal_per_mol": 29.0}
{"reaction": "CS(=O)(=O)C1CC(c2cccc([N+](=O)[O-])c2)OC1=O + water (O) -> CS(=O)(=O)C1CC(c2ccccc2)OC1=O + nitric acid (O[N+](=O)[O-])", "delta_h_kcal_per_mol": 29.5}
{"reaction": "CS(=O)(=O)C1CC(c2ccc([N+](=O)[O-])cc2)OC1=O + water (O) -> CS(=O)(=O)C1CC(c2ccccc2)OC1=O + nitric acid (O[N+](=O)[O-])", "delta_h_kcal_per_mol": 29.6}
{"reaction": "CS(=O)(=O)C1(Cl)CCC(=O)O1 + hydrogen chloride (Cl) -> CS(=O)(=O)C1CCC(=O)O1 + chlorine (ClCl)", "delta_h_kcal_per_mol": 27.5}
{"reaction": "CS(=O)(=O)C1OC(=O)CC1Cl + hydrogen chloride (Cl) -> CS(=O)(=O)C1CCC(=O)O1 + chlorine (ClCl)", "delta_h_kcal_per_mol": 26.9}
{"reaction": "CSC1C=CC(=O)O1 + hydrogen bromide (Br) -> CSC1CC(Br)C(=O)O1", "delta_h_kcal_per_mol": -10.4}
{"reaction": "CSC1CC(N)C(=O)O1 + hydrogen bromide (Br) -> CSC1CC(Br)C(=O)O1 + ammonia (N)", "delta_h_kcal_per_mol": -0.3}
{"reaction": "O=C1OC(SCCl)CC1Br + hydrogen chloride (Cl) -> CSC1CC(Br)C(=O)O1 + chlorine (ClCl)", "delta_h_kcal_per_mol": 26.2}
{"reaction": "CS(=O)C1CC(Br)C(=O)O1 + water (O) -> CSC1CC(Br)C(=O)O1 + hydrogen peroxide (OO)", "delta_h_kcal_per_mol": 50.5}
{"reaction": "CS(=O)C1CC(C(=O)O)C(=O)O1 + water (O) -> CSC1CC(C(=O)O)C(=O)O1 + hydrogen peroxide (OO)", "delta_h_kcal_per_mol": 50.7}
{"reaction": "CSC1CC(Cl)(C(=O)O)C(=O)O1 + hydrogen chloride (Cl) -> CSC1CC(C(=O)O)C(=O)O1 + chlorine (ClCl)", "delta_h_kcal_per_mol": 23.0}
{"reaction": "CSC1CC(C)C(=O)O1 + formic acid (O=CO) -> CSC1CC(C(=O)O)C(=O)O1 + methane (C)", "delta_h_kcal_per_mol": -6.7}
{"reaction": "CNC(=O)C1CC(SC)OC1=O + water (O) -> CSC1CC(C(=O)O)C(=O)O1 + methylamine (CN)", "delta_h_kcal_per_mol": 10.4}
{"reaction": "CSC1CCOC1=O + carbon dioxide (O=C=O) -> CSC1CC(C(=O)O)OC1=O", "delta_h_kcal_per_mol": 8.7}
{"reaction": "CSC1(Cl)CC(C(=O)O)OC1=O + hydrogen chloride (Cl) -> CSC1CC(C(=O)O)OC1=O + chlorine (ClCl)", "delta_h_kcal_per_mol": 27.0}
{"reaction": "CSC1CC(C)OC1=O + formic acid (O=CO) -> CSC1CC(C(=O)O)OC1=O + methane (C)", "delta_h_kcal_per_mol": -2.7}
{"reaction": "CS(=O)C1CC(C(=O)O)OC1=O + water (O) -> CSC1CC(C(=O)O)OC1=O + hydrogen peroxide (OO)", "delta_h_kcal_per_mol": 51.3}